# Bonds broken and formed (computed, isolated molecules, 298.15 K, bond dissociation enthalpies in kJ/mol, ±2 kJ/mol)

N=C(CCO)CC(F)F + methane (C) -> fluoromethane (CF) + N=C(CCO)CCF; broken F-C in N=C(CCO)CC(F)F 500.0, C-H in methane (C) 438.0; formed F-C in fluoromethane (CF) 461.5, C-H in N=C(CCO)CCF 416.4; ΔH 938.0 - 877.9 = 60.1 kJ/mol

CC(=O)C(F)Cl + chloromethane (CCl) -> CCC(=O)C(F)Cl + hydrogen chloride (Cl); broken C-H in CC(=O)C(F)Cl 402.4, C-Cl in chloromethane (CCl) 349.7; formed C-C in CCC(=O)C(F)Cl 353.2, H-Cl in hydrogen chloride (Cl) 431.1; ΔH 752.1 - 784.3 = -32.2 kJ/mol

N#CC1CCC(Cl)N1 + chlorine (ClCl) -> N#CC1NC(Cl)CC1Cl + hydrogen chloride (Cl); broken C-H in N#CC1CCC(Cl)N1 415.4, Cl-Cl in chlorine (ClCl) 242.0; formed C-Cl in N#CC1NC(Cl)CC1Cl 337.6, H-Cl in hydrogen chloride (Cl) 431.1; ΔH 657.4 - 768.7 = -111.3 kJ/mol

OB(O)CCC(S)Br + hydrogen fluoride (F) -> FCC(S)Br + CB(O)O; broken C-C in OB(O)CCC(S)Br 349.9, F-H in hydrogen fluoride (F) 570.3; formed C-F in FCC(S)Br 458.1, C-H in CB(O)O 413.2; ΔH 920.2 - 871.3 = 48.9 kJ/mol

Clc1cnoc1 + hydrogen chloride (Cl) -> Clc1conc1Cl + hydrogen ([H][H]); broken C-H in Clc1cnoc1 496.1, Cl-H in hydrogen chloride (Cl) 431.1; formed C-Cl in Clc1conc1Cl 413.3, H-H in hydrogen ([H][H]) 435.4; ΔH 927.2 - 848.7 = 78.5 kJ/mol

C=CCC1C=CCCC1 + hydrogen ([H][H]) -> cyclohexene (C1=CCCCC1) + propene (C=CC); broken C-C in C=CCC1C=CCCC1 246.7, H-H in hydrogen ([H][H]) 435.4; formed C-H in cyclohexene (C1=CCCCC1) 351.1, C-H in propene (C=CC) 365.6; ΔH 682.1 - 716.7 = -34.6 kJ/mol

CS(=O)C(N)C(=O)O + hydrogen sulfide (S) -> CS(=O)C(NS)C(=O)O + hydrogen ([H][H]); broken N-H in CS(=O)C(N)C(=O)O 429.9, S-H in hydrogen sulfide (S) 380.5; formed N-S in CS(=O)C(NS)C(=O)O 268.6, H-H in hydrogen ([H][H]) 435.4; ΔH 810.4 - 704.0 = 106.4 kJ/mol